# Conformers, calculated (isolated molecules, atoms numbered as in the SMILES, hydrogens last, ±0.4 kJ/mol)

## O=C(Nc1c[nH]cn1)[C@@H]1C[C@@H]2CCC[C@H](C(F)(F)F)[C@@H]21

| conformer | shape | relative energy (kJ/mol) |
| --- | --- | --- |
| 1 | O1-C2-N3-C4 6°; C2-N3-C4-C5 -3°; O1-C2-C9-C10 19°; C14-C15-C16-F17 -172° | 0.0 |
| 2 | O1-C2-N3-C4 6°; C2-N3-C4-C5 -3°; O1-C2-C9-C10 34°; C14-C15-C16-F17 176° | 0.8 |
| 3 | O1-C2-N3-C4 -4°; C2-N3-C4-C5 1°; O1-C2-C9-C10 -171°; C14-C15-C16-F17 -49° | 11.6 |

## O=C(Nc1c[nH]cn1)[C@@H]1C[C@H]2CCC[C@@H](C(F)(F)F)[C@H]21

| conformer | shape | relative energy (kJ/mol) |
| --- | --- | --- |
| 1 | O1-C2-N3-C4 3°; C2-N3-C4-C5 -2°; O1-C2-C9-C10 42°; C14-C15-C16-F17 178° | 0.0 |
| 2 | O1-C2-N3-C4 -3°; C2-N3-C4-C5 3°; O1-C2-C9-C10 -70°; C14-C15-C16-F17 -57°; C10 on C11 axial; C16 on C15 equatorial; C9 on C20 axial | 7.3 |
| 3 | O1-C2-N3-C4 3°; C2-N3-C4-C5 -2°; O1-C2-C9-C10 43°; C14-C15-C16-F17 -54° | 11.6 |
| 4 | O1-C2-N3-C4 3°; C2-N3-C4-C5 -4°; O1-C2-C9-C10 10°; C14-C15-C16-F17 -179° | 15.2 |

## O=C(Nc1c[nH]cn1)[C@@H]1CCO[C@@H]2CCCC[C@@H]2C1

| conformer | shape | relative energy (kJ/mol) |
| --- | --- | --- |
| 1 | O1-C2-N3-C4 3°; C2-N3-C4-C5 -2°; O1-C2-C9-C10 41°; O12 on C13 axial; C19 on C18 equatorial | 0.0 |
| 2 | O1-C2-N3-C4 0°; C2-N3-C4-C5 2°; O1-C2-C9-C10 68° | 6.0 |
| 3 | O1-C2-N3-C4 1°; C2-N3-C4-C5 0°; O1-C2-C9-C10 -86° | 6.9 |
| 4 | O1-C2-N3-C4 0°; C2-N3-C4-C5 0°; O1-C2-C9-C10 58° | 7.6 |

## O=C(Nc1c[nH]cn1)[C@@H]1CCO[C@H]2CCCC[C@@H]2C1

| conformer | shape | relative energy (kJ/mol) |
| --- | --- | --- |
| 1 | O1-C2-N3-C4 2°; C2-N3-C4-C5 -2°; O1-C2-C9-C10 45°; O12 on C13 equatorial; C19 on C18 equatorial | 0.0 |
| 2 | O1-C2-N3-C4 -176°; C2-N3-C4-C5 -11°; O1-C2-C9-C10 22°; O12 on C13 equatorial; C19 on C18 equatorial | 17.3 |
| 3 | O1-C2-N3-C4 1°; C2-N3-C4-C5 0°; O1-C2-C9-C10 49° | 23.0 |
| 4 | O1-C2-N3-C4 3°; C2-N3-C4-C5 -3°; O1-C2-C9-C10 46° | 23.1 |
| 5 | O1-C2-N3-C4 1°; C2-N3-C4-C5 -1°; O1-C2-C9-C10 -106° | 28.1 |

## O=C(Nc1c[nH]cn1)N[C@@H]1C[C@@H]2CCCC[C@@H]21

| conformer | shape | relative energy (kJ/mol) |
| --- | --- | --- |
| 1 | O1-C2-N3-C4 -177°; C2-N3-C4-C5 -179°; O1-C2-N9-C10 6°; C2-N9-C10-C11 177°; hydrogen bond N9-H···N8 1.96 Å | 0.0 |
| 2 | O1-C2-N3-C4 -176°; C2-N3-C4-C5 172°; O1-C2-N9-C10 -3°; C2-N9-C10-C11 -108°; hydrogen bond N9-H···N8 1.94 Å | 1.5 |
| 3 | O1-C2-N3-C4 3°; C2-N3-C4-C5 -4°; O1-C2-N9-C10 165°; C2-N9-C10-C11 -176° | 2.6 |
| 4 | O1-C2-N3-C4 4°; C2-N3-C4-C5 -9°; O1-C2-N9-C10 10°; C2-N9-C10-C11 177° | 2.6 |
| 5 | O1-C2-N3-C4 -1°; C2-N3-C4-C5 3°; O1-C2-N9-C10 173°; C2-N9-C10-C11 -67° | 6.9 |

## O=C(Nc1c[nH]cn1)N[C@@H]1C[C@H]2CCCC[C@@H]21

| conformer | shape | relative energy (kJ/mol) |
| --- | --- | --- |
| 1 | O1-C2-N3-C4 -4°; C2-N3-C4-C5 6°; O1-C2-N9-C10 -9°; C2-N9-C10-C11 -76°; C11 on C12 equatorial; C10 on C17 equatorial | 0.0 |
| 2 | O1-C2-N3-C4 169°; C2-N3-C4-C5 -18°; O1-C2-N9-C10 8°; C2-N9-C10-C11 -81°; C11 on C12 equatorial; C10 on C17 equatorial | 5.7 |
| 3 | O1-C2-N3-C4 178°; C2-N3-C4-C5 -30°; O1-C2-N9-C10 11°; C2-N9-C10-C11 171°; C11 on C12 equatorial; C10 on C17 equatorial | 5.8 |
| 4 | O1-C2-N3-C4 174°; C2-N3-C4-C5 -171°; O1-C2-N9-C10 0°; C2-N9-C10-C11 178°; hydrogen bond N9-H···N8 1.95 Å | 10.2 |
| 5 | O1-C2-N3-C4 -177°; C2-N3-C4-C5 178°; O1-C2-N9-C10 3°; C2-N9-C10-C11 -77°; hydrogen bond N9-H···N8 1.95 Å | 12.1 |